Distorted molecules, calculated forces (eV/Å, ±0.009) and positions (Å). Atoms in the order of the SMILES, hydrogens last

COC(=O)/C=N\CC(C)(C)C

Energy above the relaxed shape: 0.16 eV

{"atoms": ["C", "O", "C", "O", "C", "N", "C", "C", "C", "C", "C", "H", "H", "H", "H", "H", "H", "H", "H", "H", "H", "H", "H", "H", "H", "H"],
 "forces": [[0.01, 0.0, -0.01], [0.01, 0.0, 0.03], [0.0, 0.01, -0.02], [0.0, -0.01, 0.0], [0.01, 0.06, -0.01], [-0.02, -0.03, 0.04], [0.01, -0.02, 0.02], [-0.05, -0.11, -0.02], [-0.02, -0.01, -0.01], [-0.01, 0.01, 0.01], [-0.98, -2.1, -0.31], [-0.01, 0.01, -0.01], [0.0, 0.0, 0.01], [0.0, 0.0, 0.0], [-0.01, -0.02, 0.0], [0.0, 0.0, 0.0], [0.0, 0.0, 0.0], [0.01, 0.01, 0.0], [0.01, 0.01, 0.0], [0.01, -0.02, -0.01], [0.01, 0.01, 0.0], [0.0, 0.0, 0.0], [0.0, 0.0, 0.0], [-0.03, -0.09, -0.01], [1.09, 2.4, 0.33], [-0.04, -0.09, 0.0]],
 "positions": [[1.14, -2.81, 3.76], [0.42, -2.84, 2.53], [0.4, -1.67, 1.87], [0.95, -0.67, 2.26], [-0.38, -1.82, 0.6], [-0.57, -0.93, -0.29], [0.0, 0.4, -0.17], [-0.33, 1.25, -1.4], [0.32, 2.62, -1.21], [-1.84, 1.41, -1.52], [0.22, 0.59, -2.66], [1.07, -3.81, 4.17], [2.18, -2.54, 3.58], [0.7, -2.09, 4.44], [-0.83, -2.8, 0.45], [1.09, 0.33, -0.05], [-0.38, 0.88, 0.73], [0.09, 3.27, -2.06], [1.4, 2.53, -1.13], [-0.05, 3.1, -0.31], [-2.33, 0.43, -1.62], [-2.25, 1.91, -0.64], [-2.1, 2.01, -2.39], [1.31, 0.47, -2.59], [-0.26, -0.5, -2.81], [0.0, 1.19, -3.54]]}

O=C(/C=C/CF)OCC(F)F

Energy above the relaxed shape: 1.49 eV

{"atoms": ["O", "C", "C", "C", "C", "F", "O", "C", "C", "F", "F", "H", "H", "H", "H", "H", "H", "H"],
 "forces": [[-0.02, 0.03, -0.06], [0.02, 0.0, 0.17], [0.01, -0.01, 0.05], [0.62, -0.89, 0.03], [1.16, -1.79, 0.27], [-2.69, 4.07, -0.1], [-0.02, 0.01, -0.09], [-0.02, 0.02, 0.01], [0.02, 0.04, 0.0], [-0.01, -0.01, -0.02], [0.0, 0.0, -0.01], [-0.01, 0.01, -0.07], [-0.03, 0.03, -0.15], [0.55, -0.69, -0.03], [0.43, -0.78, -0.03], [0.01, 0.0, 0.0], [0.0, -0.02, 0.0], [0.0, -0.02, 0.01]],
 "positions": [[-1.05, 0.99, 0.36], [-0.37, 0.01, 0.19], [-0.01, -0.57, -1.12], [-0.46, 0.0, -2.24], [-0.17, -0.5, -3.61], [0.82, -1.99, -3.56], [0.19, -0.7, 1.19], [-0.13, -0.24, 2.5], [0.7, 0.96, 2.88], [0.37, 1.32, 4.14], [2.02, 0.63, 2.89], [0.61, -1.46, -1.13], [-1.07, 0.89, -2.16], [0.38, 0.25, -4.18], [-1.1, -0.73, -4.13], [-1.18, 0.03, 2.58], [0.11, -1.06, 3.18], [0.57, 1.82, 2.22]]}

COc1ccc(-c2ccc(C(F)F)o2)cc1

Energy above the relaxed shape: 3.58 eV

{"atoms": ["C", "O", "C", "C", "C", "C", "C", "C", "C", "C", "C", "F", "F", "O", "C", "C", "H", "H", "H", "H", "H", "H", "H", "H", "H", "H"],
 "forces": [[5.13, 2.46, 0.95], [-1.26, -3.79, -3.7], [1.12, 3.34, 2.51], [0.16, 5.76, -6.44], [-1.43, -8.16, 5.43], [1.83, 5.87, 0.88], [-0.58, -1.37, -0.99], [0.25, -3.62, -0.6], [0.52, 10.16, 3.25], [0.24, -8.45, -0.19], [-2.18, 5.53, -1.93], [1.21, -0.87, -0.14], [0.19, -2.07, -0.09], [-0.02, 3.55, -0.59], [-0.77, -2.78, -6.29], [0.06, 1.31, 2.99], [-1.28, 0.65, -0.22], [-0.66, -1.7, 0.47], [-2.39, 0.19, 1.87], [0.17, -0.27, 1.89], [0.07, -0.21, -1.65], [-0.08, 0.87, 1.24], [-0.67, -4.8, -1.21], [0.54, -0.62, 0.71], [0.15, -0.31, 3.03], [-0.29, -0.65, -1.19]],
 "positions": [[0.54, 4.89, -0.34], [0.43, 3.98, -1.3], [0.22, 2.61, -1.02], [0.15, 1.7, -1.99], [0.0, 0.45, -1.85], [-0.13, -0.14, -0.48], [-0.15, -1.51, -0.19], [-0.33, -2.57, -1.02], [-0.44, -3.83, -0.19], [-0.43, -3.18, 1.1], [-0.43, -3.98, 2.49], [-1.65, -3.54, 3.09], [-0.46, -5.25, 2.34], [-0.16, -1.95, 1.13], [0.07, 0.86, 0.65], [0.27, 2.17, 0.28], [1.52, 4.65, 0.22], [0.74, 5.93, -0.79], [-0.22, 4.9, 0.33], [0.15, 2.07, -3.09], [-0.11, -0.32, -2.55], [-0.31, -2.68, -2.13], [-0.55, -4.77, -0.41], [0.35, -3.54, 3.08], [0.08, 0.37, 1.53], [0.46, 2.89, 1.14]]}

C=CC[C@H]1O[C@@H]1OC

Energy above the relaxed shape: 0.27 eV

{"atoms": ["C", "C", "C", "C", "O", "C", "O", "C", "H", "H", "H", "H", "H", "H", "H", "H", "H", "H"],
 "forces": [[0.8, -1.83, -0.4], [-0.15, 2.98, -0.37], [0.1, -1.59, 2.2], [-1.38, -0.86, -1.46], [0.35, 1.08, 0.06], [-0.05, -0.22, 0.7], [0.09, -0.78, -0.52], [-0.08, -0.64, 2.38], [-0.01, 0.13, 0.09], [-0.01, 0.74, -0.07], [0.08, -1.19, 0.13], [0.18, 0.04, -0.59], [-0.25, 0.73, -0.25], [0.23, 0.26, 0.46], [0.05, 0.11, -0.36], [0.11, -0.04, 0.0], [-0.03, 0.99, -0.36], [-0.05, 0.09, -1.63]],
 "positions": [[-3.51, 0.31, 0.87], [-2.44, -0.33, 0.33], [-1.34, 0.45, -0.43], [0.0, 0.25, 0.3], [0.57, -1.1, 0.09], [1.22, 0.08, -0.45], [2.4, 0.49, 0.13], [3.48, -0.33, -0.31], [-4.27, -0.27, 1.37], [-3.65, 1.36, 0.79], [-2.32, -1.37, 0.4], [-1.28, 0.06, -1.43], [-1.58, 1.49, -0.41], [0.03, 0.56, 1.32], [1.22, 0.07, -1.52], [4.36, 0.09, 0.16], [3.36, -1.39, 0.04], [3.62, -0.3, -1.35]]}

C#CC[C@H](CC#N)CC=O

Energy above the relaxed shape: 0.60 eV

{"atoms": ["C", "C", "C", "C", "C", "C", "N", "C", "C", "O", "H", "H", "H", "H", "H", "H", "H", "H", "H"],
 "forces": [[-0.01, 0.04, 0.01], [0.0, -0.03, -0.02], [0.0, 0.0, 0.02], [-0.02, 0.04, -0.02], [-0.02, 0.03, 0.02], [-11.37, -8.74, 1.16], [11.4, 8.72, -1.16], [-0.01, 0.0, 0.0], [0.0, -0.01, 0.0], [0.0, 0.0, 0.0], [0.01, -0.02, 0.0], [0.0, 0.0, 0.01], [0.0, 0.0, -0.01], [0.0, -0.02, 0.0], [0.0, -0.01, -0.03], [0.0, -0.01, 0.01], [0.01, 0.0, 0.0], [0.0, 0.0, 0.0], [0.01, 0.0, 0.0]],
 "positions": [[0.76, -2.85, -1.69], [0.5, -1.68, -1.6], [0.17, -0.26, -1.47], [-0.48, 0.06, -0.12], [-0.96, 1.51, -0.09], [0.16, 2.45, -0.21], [1.0, 3.1, -0.3], [0.47, -0.25, 1.03], [-0.17, -0.22, 2.39], [-1.34, -0.01, 2.58], [0.99, -3.89, -1.78], [-0.51, 0.02, -2.27], [1.07, 0.34, -1.6], [-1.37, -0.56, 0.0], [-1.48, 1.71, 0.85], [-1.65, 1.7, -0.9], [1.32, 0.44, 1.04], [0.91, -1.25, 0.9], [0.51, -0.41, 3.24]]}

N#Cc1ccc([C@H](Br)CCBr)cc1

Energy above the relaxed shape: 6.61 eV

{"atoms": ["N", "C", "C", "C", "C", "C", "C", "Br", "C", "C", "Br", "C", "C", "H", "H", "H", "H", "H", "H", "H", "H", "H"],
 "forces": [[-2.13, -28.78, 3.08], [1.81, 32.21, -4.87], [-1.13, -7.17, 8.5], [-0.09, 6.23, -4.43], [-3.37, -5.63, 13.83], [-0.47, -5.11, -4.8], [-0.9, 2.05, -0.14], [0.2, -0.1, -0.09], [5.04, 3.5, -3.43], [-7.59, -2.67, 0.01], [-0.36, 0.68, 1.78], [-0.81, 4.34, 3.29], [0.77, 1.36, -2.87], [0.66, -1.87, -1.6], [4.88, 3.69, -11.51], [-0.52, 1.1, 1.57], [-0.82, -1.85, 0.84], [-1.15, -0.31, 1.76], [4.8, 1.65, -1.91], [1.48, -0.24, 0.18], [0.04, -2.08, -0.13], [-0.35, -0.98, 0.97]],
 "positions": [[-0.67, -5.09, 0.84], [-0.59, -4.09, 0.75], [-0.67, -2.48, 0.3], [-0.3, -2.11, -0.86], [-0.41, -0.66, -1.18], [-0.58, 0.23, -0.06], [-0.56, 1.58, -0.43], [-1.88, 2.02, -1.83], [0.76, 2.07, -0.79], [1.96, 1.84, 0.23], [1.45, 2.7, 1.82], [-0.93, -0.37, 1.11], [-1.01, -1.7, 1.43], [0.0, -2.69, -1.64], [-0.03, -0.46, -1.95], [-0.94, 2.18, 0.33], [0.82, 3.22, -1.04], [1.2, 1.74, -1.83], [2.77, 2.32, 0.01], [1.83, 0.78, 0.41], [-1.11, 0.52, 1.83], [-1.21, -1.97, 2.41]]}

C=CCc1ccc(C=C)cc1

Energy above the relaxed shape: 0.31 eV

{"atoms": ["C", "C", "C", "C", "C", "C", "C", "C", "C", "C", "C", "H", "H", "H", "H", "H", "H", "H", "H", "H", "H", "H", "H"],
 "forces": [[-0.62, 0.19, 1.58], [-1.34, -0.3, -2.19], [1.57, 0.52, 1.39], [-0.77, -1.27, -0.98], [-0.01, -0.75, -0.1], [-0.73, 0.25, -0.27], [0.27, -2.05, 0.59], [-0.04, 1.38, -0.54], [0.4, -0.43, 0.56], [0.42, 0.01, -0.18], [-1.57, 0.51, -0.79], [0.35, -0.03, -0.29], [0.2, 0.05, 0.1], [0.78, 0.18, 0.75], [0.22, -0.4, -0.15], [-0.24, 0.33, -0.29], [0.31, 0.63, 0.25], [0.31, -0.27, 0.2], [0.09, -0.37, 0.26], [0.09, -0.28, 0.14], [-0.22, 0.31, -0.34], [0.43, 1.61, 0.27], [0.11, 0.19, 0.03]],
 "positions": [[3.23, 0.35, -0.34], [3.13, 0.59, 0.99], [1.82, 0.63, 1.76], [0.6, 0.39, 0.99], [-0.06, 1.42, 0.33], [-1.15, 1.17, -0.48], [-1.67, -0.11, -0.64], [-2.87, -0.36, -1.46], [-3.53, -1.49, -1.68], [-1.0, -1.2, 0.03], [0.16, -0.95, 0.81], [4.2, 0.35, -0.8], [2.36, 0.16, -0.95], [4.03, 0.78, 1.52], [1.73, 1.62, 2.26], [1.93, -0.11, 2.58], [0.3, 2.42, 0.38], [-1.67, 1.99, -0.99], [-3.24, 0.54, -1.96], [-3.22, -2.41, -1.22], [-4.42, -1.58, -2.27], [-1.35, -2.27, -0.12], [0.66, -1.78, 1.28]]}

CC[C@H](O)/C=C/C(=O)c1ccco1

Energy above the relaxed shape: 2.06 eV

{"atoms": ["C", "C", "C", "O", "C", "C", "C", "O", "C", "C", "C", "C", "O", "H", "H", "H", "H", "H", "H", "H", "H", "H", "H", "H", "H"],
 "forces": [[-0.84, -1.49, 1.84], [1.34, -3.76, -0.42], [-3.85, -1.63, -0.4], [-0.11, -1.3, 0.51], [1.92, 4.76, -1.14], [-0.77, -2.61, 0.61], [1.85, 0.8, -0.67], [-1.04, 0.42, 0.36], [-0.2, -1.23, -0.55], [3.55, -3.84, -0.23], [3.0, 1.16, -5.94], [-3.98, 5.43, 3.24], [0.56, -1.34, -0.33], [1.31, 1.5, 0.26], [0.34, -0.27, 0.09], [0.4, 0.14, -1.09], [-2.99, 3.51, 1.31], [1.31, 0.59, -1.89], [0.7, 0.35, 0.04], [0.91, 1.27, -0.06], [-0.28, -0.8, -0.21], [0.18, -0.35, 0.37], [-2.74, 1.89, 1.92], [-1.31, -2.18, 2.6], [0.74, -1.02, -0.21]],
 "positions": [[2.33, 2.36, -0.61], [1.32, 2.65, -1.64], [0.51, 1.45, -1.97], [-0.36, 1.81, -3.12], [-0.51, 0.96, -0.89], [-0.36, -0.14, -0.22], [-1.33, -0.48, 0.88], [-2.1, 0.36, 1.29], [-1.19, -1.74, 1.53], [-1.95, -2.26, 2.51], [-1.4, -3.57, 2.8], [-0.41, -3.88, 1.71], [-0.31, -2.64, 1.04], [2.96, 3.17, -0.45], [2.91, 1.51, -0.93], [1.87, 2.11, 0.39], [0.74, 3.43, -1.45], [1.76, 2.88, -2.55], [1.06, 0.55, -2.26], [-0.98, 1.04, -3.19], [-1.13, 1.8, -0.53], [0.33, -0.86, -0.61], [-2.64, -1.79, 3.05], [-1.62, -4.31, 3.43], [0.34, -4.57, 1.49]]}